Effects of one substituent (computed, gas phase, 298.15 K, ±2 kJ/mol):

Bond dissociation enthalpy

substituent: molecule; product; bond dissociation enthalpy (kJ/mol)
H: CC(=O)N(C)Cc1ccco1; C[C]=O + C[N]Cc1ccco1; 384
2-hydroxyethyl: CN(Cc1ccco1)C(=O)CCCO; C[N]Cc1ccco1 + O=[C]CCCO; 396
4-chlorophenyl: CN(Cc1ccco1)C(=O)Cc1ccc(Cl)cc1; C[N]Cc1ccco1 + O=[C]Cc1ccc(Cl)cc1; 393
difluoromethyl: CN(Cc1ccco1)C(=O)CC(F)F; C[N]Cc1ccco1 + O=[C]CC(F)F; 393
ethyl: CCCC(=O)N(C)Cc1ccco1; CCC[C]=O + C[N]Cc1ccco1; 384
mercapto: CN(Cc1ccco1)C(=O)CS; C[N]Cc1ccco1 + O=[C]CS; 386
oxiranyl: CN(Cc1ccco1)C(=O)CC1CO1; C[N]Cc1ccco1 + O=[C]CC1CO1; 390

phenyl: O=C(CBr)Nc1cccc(-c2ccccc2)c1; O=[C]CBr + [NH]c1cccc(-c2ccccc2)c1; 355
benzyl: O=C(CBr)Nc1cccc(Cc2ccccc2)c1; O=[C]CBr + [NH]c1cccc(Cc2ccccc2)c1; 353
cyano: N#Cc1cccc(NC(=O)CBr)c1; N#Cc1cccc([NH])c1 + O=[C]CBr; 356
methylsulfonyl: CS(=O)(=O)c1cccc(NC(=O)CBr)c1; CS(=O)(=O)c1cccc([NH])c1 + O=[C]CBr; 357
methylthio: CSc1cccc(NC(=O)CBr)c1; CSc1cccc([NH])c1 + O=[C]CBr; 354
nitro: O=C(CBr)Nc1cccc([N+](=O)[O-])c1; O=[C]CBr + [NH]c1cccc([N+](=O)[O-])c1; 357
carboxy: O=C(CBr)Nc1cccc(C(=O)O)c1; O=[C]CBr + [NH]c1cccc(C(=O)O)c1; 356
acetamido: CC(=O)Nc1cccc(NC(=O)CBr)c1; CC(=O)Nc1cccc([NH])c1 + O=[C]CBr; 356
mercapto: O=C(CBr)Nc1cccc(S)c1; O=[C]CBr + [NH]c1cccc(S)c1; 355
methyl: Cc1cccc(NC(=O)CBr)c1; Cc1cccc([NH])c1 + O=[C]CBr; 353
fluoro: O=C(CBr)Nc1cccc(F)c1; O=[C]CBr + [NH]c1cccc(F)c1; 355
carbamoyl: NC(=O)c1cccc(NC(=O)CBr)c1; [NH]c1cccc(C(N)=O)c1 + O=[C]CBr; 356
acetoxy: CC(=O)Oc1cccc(NC(=O)CBr)c1; CC(=O)Oc1cccc([NH])c1 + O=[C]CBr; 354
ethynyl: C#Cc1cccc(NC(=O)CBr)c1; C#Cc1cccc([NH])c1 + O=[C]CBr; 355
tert-butyl: CC(C)(C)c1cccc(NC(=O)CBr)c1; CC(C)(C)c1cccc([NH])c1 + O=[C]CBr; 354
cyclopropyl: O=C(CBr)Nc1cccc(C2CC2)c1; O=[C]CBr + [NH]c1cccc(C2CC2)c1; 355
isopropyl: CC(C)c1cccc(NC(=O)CBr)c1; CC(C)c1cccc([NH])c1 + O=[C]CBr; 354
trifluoromethyl: O=C(CBr)Nc1cccc(C(F)(F)F)c1; O=[C]CBr + [NH]c1cccc(C(F)(F)F)c1; 356
methoxycarbonyl: COC(=O)c1cccc(NC(=O)CBr)c1; COC(=O)c1cccc([NH])c1 + O=[C]CBr; 356
hydroxymethyl: O=C(CBr)Nc1cccc(CO)c1; O=[C]CBr + [NH]c1cccc(CO)c1; 353

Proton affinity

substituent: molecule; product; proton affinity (kJ/mol)
methyl: CCC(=O)C(=O)O; CCC(=[OH+])C(=O)O; 778
chloromethyl: O=C(O)C(=O)CCCl; O=C(O)C(=[OH+])CCCl; 765
cyclopropyl: O=C(O)C(=O)CC1CC1; O=C(O)C(=[OH+])CC1CC1; 790
cyanomethyl: N#CCCC(=O)C(=O)O; N#CCCC(=[OH+])C(=O)O; 743
ethyl: CCCC(=O)C(=O)O; CCCC(=[OH+])C(=O)O; 783
H: pyruvic acid, CC(=O)C(=O)O; CC(=[OH+])C(=O)O; 767
phenyl: O=C(O)C(=O)Cc1ccccc1; O=C(O)C(=[OH+])Cc1ccccc1; 801
hydroxy: O=C(O)C(=O)CO; O=C(O)C(=[OH+])CO; 763
vinyl: C=CCC(=O)C(=O)O; C=CCC(=[OH+])C(=O)O; 784
4-(trifluoromethyl)phenyl: O=C(O)C(=O)Cc1ccc(C(F)(F)F)cc1; O=C(O)C(=[OH+])Cc1ccc(C(F)(F)F)cc1; 777
cyano: N#CCC(=O)C(=O)O; N#CCC(=[OH+])C(=O)O; 707
dimethylphosphino: CP(C)CC(=O)C(=O)O; CP(C)CC(=[OH+])C(=O)O; 824
allyl: C=CCCC(=O)C(=O)O; C=CCCC(=[OH+])C(=O)O; 787
2-furyl: O=C(O)C(=O)Cc1ccco1; O=C(O)C(=[OH+])Cc1ccco1; 787
bromo: O=C(O)C(=O)CBr; O=C(O)C(=[OH+])CBr; 761
4-methylphenyl: Cc1ccc(CC(=O)C(=O)O)cc1; Cc1ccc(CC(=[OH+])C(=O)O)cc1; 812
difluoromethyl: O=C(O)C(=O)CC(F)F; O=C(O)C(=[OH+])CC(F)F; 746
hydroxymethyl: O=C(O)C(=O)CCO; O=C(O)C(=[OH+])CCO; 804
isopropyl: CC(C)CC(=O)C(=O)O; CC(C)CC(=[OH+])C(=O)O; 789
tert-butyl: CC(C)(C)CC(=O)C(=O)O; CC(C)(C)CC(=[OH+])C(=O)O; 795